## Calculated isomers of C12H16N6O3 (isolated molecules, 298.15 K, from a machine-learned potential, ±0.9 kcal/mol)

isomer: relative enthalpy (kcal/mol)
CO/C(=N/O)c1cccc([C@H](Oc2nnn[nH]2)N(C)C)c1: 0.0
Cn1cc(C#N)c(CC[C@H](CCO)ONc2nnon2)c1: 28.0